Computed deprotonation enthalpies (gas phase, 298.15 K, ±0.03 eV)

NC(C(=O)NC[N+](=O)[O-])[N+](=O)[O-]

ion formed: atom | deprotonation enthalpy (eV)
N[C-](C(=O)NC[N+](=O)[O-])[N+](=O)[O-]: C | 13.958
NC(C(=O)[N-]C[N+](=O)[O-])[N+](=O)[O-]: N | 14.283
NC(C(=O)N[CH-][N+](=O)[O-])[N+](=O)[O-]: C | 14.651

NC(C(=O)NC[N+](=O)[O-])c1ccccc1

NC(C(=O)[N-]C[N+](=O)[O-])c1ccccc1: N | 14.715
NC(C(=O)N[CH-][N+](=O)[O-])c1ccccc1: C | 14.946
N[C-](C(=O)NC[N+](=O)[O-])c1ccccc1: C | 15.213

NC(C(=O)NCc1ccccc1)C(F)(F)F

NC(C(=O)[N-]Cc1ccccc1)C(F)(F)F: N | 14.914
N[C-](C(=O)NCc1ccccc1)C(F)(F)F: C | 15.412
[NH-]C(C(=O)NCc1ccccc1)C(F)(F)F: N | 15.783

NC(C(=O)NCc1ccccc1)C(F)F

NC(C(=O)[N-]Cc1ccccc1)C(F)F: N | 15.066
N[C-](C(=O)NCc1ccccc1)C(F)F: C | 15.476
[NH-]C(C(=O)NCc1ccccc1)C(F)F: N | 16.023